## Conformers, calculated (isolated molecules, atoms numbered as in the SMILES, hydrogens last, ±0.4 kJ/mol)

### CSc1ccc(N(C)C)nc1

{"conformer": "1", "shape": "C1-S2-C3-C4 -86°; C5-C6-N7-C8 -166°", "delta_e_kj_per_mol": 0.00}
{"conformer": "2", "shape": "C1-S2-C3-C4 -85°; C5-C6-N7-C8 15°", "delta_e_kj_per_mol": 0.23}

### CO[C@H]1C[C@H]2NCC[C@@H](O)[C@H]2C[C@@]1(O)CNc1nsnc1N(C)O

{"conformer": "1", "shape": "C1-O2-C3-C4 144°; C8-C9-O10-H38 66°; C12-C13-O14-H42 82°; C12-C13-C15-N16 -166°; C13-C15-N16-C17 81°; hydrogen bond O10-H···N6 2.08 Å; hydrogen bond O14-H···N18 2.07 Å; hydrogen bond N16-H···O24 2.19 Å", "delta_e_kj_per_mol": 0.00}
{"conformer": "2", "shape": "C1-O2-C3-C4 156°; C8-C9-O10-H38 51°; C12-C13-O14-H42 62°; C12-C13-C15-N16 44°; C13-C15-N16-C17 -104°; hydrogen bond N16-H···O24 2.05 Å; hydrogen bond O24-H···N6 1.80 Å", "delta_e_kj_per_mol": 2.93}
{"conformer": "3", "shape": "C1-O2-C3-C4 84°; C8-C9-O10-H38 66°; C12-C13-O14-H42 80°; C12-C13-C15-N16 -57°; C13-C15-N16-C17 -161°; hydrogen bond O10-H···N6 2.10 Å; hydrogen bond N16-H···O24 2.14 Å", "delta_e_kj_per_mol": 12.52}
{"conformer": "4", "shape": "C1-O2-C3-C4 156°; C8-C9-O10-H38 -56°; C12-C13-O14-H42 55°; C12-C13-C15-N16 -60°; C13-C15-N16-C17 105°; hydrogen bond N16-H···O24 2.16 Å", "delta_e_kj_per_mol": 12.80}
{"conformer": "5", "shape": "C1-O2-C3-C4 70°; C8-C9-O10-H38 69°; C12-C13-O14-H42 114°; C12-C13-C15-N16 174°; C13-C15-N16-C17 91°; hydrogen bond O10-H···N6 2.11 Å; hydrogen bond O14-H···N18 2.00 Å; hydrogen bond O24-H···N20 2.12 Å", "delta_e_kj_per_mol": 13.17}

### CO[C@H]1C[C@H]2NCC[C@@H](O)[C@@H]2C[C@@]1(O)CNc1nsnc1N(C)O

{"conformer": "1", "shape": "C1-O2-C3-C4 73°; C8-C9-O10-H38 -56°; C12-C13-O14-H42 -165°; C12-C13-C15-N16 -59°; C13-C15-N16-C17 176°; O2 on C3 equatorial; N6 on C5 equatorial; C9 on C11 equatorial; O14 on C13 equatorial; C15 on C13 axial; C4 on C5 equatorial; O10 on C9 equatorial; C12 on C11 equatorial; hydrogen bond O14-H···O2 2.29 Å; hydrogen bond O24-H···N20 2.09 Å", "delta_e_kj_per_mol": 0.00}
{"conformer": "2", "shape": "C1-O2-C3-C4 84°; C8-C9-O10-H38 -57°; C12-C13-O14-H42 160°; C12-C13-C15-N16 -168°; C13-C15-N16-C17 163°; O2 on C3 equatorial; N6 on C5 equatorial; C9 on C11 equatorial; O14 on C13 equatorial; C15 on C13 axial; C4 on C5 equatorial; O10 on C9 equatorial; C12 on C11 equatorial; hydrogen bond N16-H···O2 1.96 Å; hydrogen bond O24-H···N20 2.07 Å", "delta_e_kj_per_mol": 6.99}
{"conformer": "3", "shape": "C1-O2-C3-C4 148°; C8-C9-O10-H38 44°; C12-C13-O14-H42 78°; C12-C13-C15-N16 -28°; C13-C15-N16-C17 -59°; hydrogen bond O14-H···N18 1.98 Å; hydrogen bond N16-H···O24 2.04 Å; hydrogen bond O24-H···O10 1.99 Å", "delta_e_kj_per_mol": 12.88}
{"conformer": "4", "shape": "C1-O2-C3-C4 74°; C8-C9-O10-H38 169°; C12-C13-O14-H42 -163°; C12-C13-C15-N16 -63°; C13-C15-N16-C17 176°; hydrogen bond O14-H···O2 2.25 Å; hydrogen bond N16-H···O24 2.19 Å", "delta_e_kj_per_mol": 21.68}
{"conformer": "5", "shape": "C1-O2-C3-C4 147°; C8-C9-O10-H38 -163°; C12-C13-O14-H42 73°; C12-C13-C15-N16 -65°; C13-C15-N16-C17 -165°; O2 on C3 equatorial; N6 on C5 equatorial; C9 on C11 equatorial; O14 on C13 equatorial; C15 on C13 axial; C4 on C5 equatorial; O10 on C9 equatorial; C12 on C11 equatorial; hydrogen bond O24-H···N20 2.01 Å", "delta_e_kj_per_mol": 23.28}

### CO[C@H]1C[C@@H]2NCC[C@H](O)[C@H]2C[C@]1(O)CNc1nsnc1N(C)O

{"conformer": "1", "shape": "C1-O2-C3-C4 84°; C8-C9-O10-H38 -42°; C12-C13-O14-H42 71°; C12-C13-C15-N16 39°; C13-C15-N16-C17 -108°; O2 on C3 axial; N6 on C5 equatorial; C9 on C11 equatorial; O14 on C13 equatorial; C15 on C13 axial; C4 on C5 equatorial; O10 on C9 equatorial; C12 on C11 equatorial; hydrogen bond O14-H···O2 2.14 Å; hydrogen bond N16-H···O24 2.23 Å; hydrogen bond O24-H···O10 1.97 Å", "delta_e_kj_per_mol": 0.00}
{"conformer": "2", "shape": "C1-O2-C3-C4 79°; C8-C9-O10-H38 51°; C12-C13-O14-H42 76°; C12-C13-C15-N16 60°; C13-C15-N16-C17 -96°; O2 on C3 axial; N6 on C5 equatorial; C9 on C11 equatorial; O14 on C13 equatorial; C15 on C13 axial; C4 on C5 equatorial; O10 on C9 equatorial; C12 on C11 equatorial; hydrogen bond O14-H···O2 2.11 Å; hydrogen bond O24-H···N20 2.06 Å", "delta_e_kj_per_mol": 21.05}
{"conformer": "3", "shape": "C1-O2-C3-C4 149°; C8-C9-O10-H38 58°; C12-C13-O14-H42 -157°; C12-C13-C15-N16 173°; C13-C15-N16-C17 -153°; O2 on C3 axial; N6 on C5 equatorial; C9 on C11 equatorial; O14 on C13 equatorial; C15 on C13 axial; C4 on C5 equatorial; O10 on C9 equatorial; C12 on C11 equatorial", "delta_e_kj_per_mol": 41.11}
{"conformer": "4", "shape": "C1-O2-C3-C4 80°; C8-C9-O10-H38 66°; C12-C13-O14-H42 73°; C12-C13-C15-N16 61°; C13-C15-N16-C17 -101°; hydrogen bond O14-H···O2 2.14 Å; hydrogen bond N16-H···O24 2.18 Å", "delta_e_kj_per_mol": 42.99}
{"conformer": "5", "shape": "C1-O2-C3-C4 64°; C8-C9-O10-H38 -59°; C12-C13-O14-H42 172°; C12-C13-C15-N16 -72°; C13-C15-N16-C17 116°; hydrogen bond O24-H···N20 2.10 Å", "delta_e_kj_per_mol": 48.39}

### C/C(=N/O)N1CCCO1

{"conformer": "1", "shape": "C2-N3-O4-H13 -176°; C1-C2-N5-C6 130°", "delta_e_kj_per_mol": 0.00}
{"conformer": "2", "shape": "C2-N3-O4-H13 -178°; C1-C2-N5-C6 130°", "delta_e_kj_per_mol": 0.43}
{"conformer": "3", "shape": "C2-N3-O4-H13 -174°; C1-C2-N5-C6 125°", "delta_e_kj_per_mol": 1.46}
{"conformer": "4", "shape": "C2-N3-O4-H13 -15°; C1-C2-N5-C6 -26°; hydrogen bond O4-H···O9 1.79 Å", "delta_e_kj_per_mol": 19.05}
{"conformer": "5", "shape": "C2-N3-O4-H13 -177°; C1-C2-N5-C6 11°", "delta_e_kj_per_mol": 23.78}

### C/C(=N\O)N1CCCO1

{"conformer": "1", "shape": "C2-N3-O4-H13 -177°; C1-C2-N5-C6 -167°", "delta_e_kj_per_mol": 0.00}
{"conformer": "2", "shape": "C2-N3-O4-H13 176°; C1-C2-N5-C6 67°", "delta_e_kj_per_mol": 11.33}
{"conformer": "3", "shape": "C2-N3-O4-H13 177°; C1-C2-N5-C6 59°", "delta_e_kj_per_mol": 19.59}